Computed conformers (gas phase, atoms numbered as in the SMILES, hydrogens last, ±0.4 kJ/mol):

NC1CCNCC1

| conformer | shape | relative energy (kJ/mol) |
| --- | --- | --- |
| 1 | H8-N1-C2-C3 179°; N1 on C2 equatorial | 0.00 |
| 2 | H8-N1-C2-C3 61°; N1 on C2 axial | 1.75 |
| 3 | H8-N1-C2-C3 -59°; N1 on C2 axial | 4.80 |
| 4 | H8-N1-C2-C3 -171° | 26.41 |
| 5 | H8-N1-C2-C3 -68° | 27.07 |

NCC1CCN(Br)CC1

| conformer | shape | relative energy (kJ/mol) |
| --- | --- | --- |
| 1 | H10-N1-C2-C3 69°; N1-C2-C3-C4 61°; C2 on C3 equatorial; Br7 on N6 equatorial | 0.00 |
| 2 | H10-N1-C2-C3 -64°; N1-C2-C3-C4 62°; C2 on C3 equatorial; Br7 on N6 equatorial | 1.29 |
| 3 | H10-N1-C2-C3 167°; N1-C2-C3-C4 -62°; C2 on C3 equatorial; Br7 on N6 equatorial | 3.24 |
| 4 | H10-N1-C2-C3 175°; N1-C2-C3-C4 176°; C2 on C3 axial; Br7 on N6 equatorial | 6.08 |
| 5 | H10-N1-C2-C3 167°; N1-C2-C3-C4 62°; C2 on C3 axial; Br7 on N6 equatorial | 9.00 |

NCC1CCN(C(=O)O)CC1

| conformer | shape | relative energy (kJ/mol) |
| --- | --- | --- |
| 1 | H12-N1-C2-C3 172°; N1-C2-C3-C4 174°; C5-N6-C7-O8 1°; N6-C7-O9-H21 -180° | 0.00 |
| 2 | H12-N1-C2-C3 -57°; N1-C2-C3-C4 175°; C5-N6-C7-O8 -179°; N6-C7-O9-H21 179° | 1.40 |
| 3 | H12-N1-C2-C3 -75°; N1-C2-C3-C4 63°; C5-N6-C7-O8 7°; N6-C7-O9-H21 -179° | 2.49 |
| 4 | H12-N1-C2-C3 59°; N1-C2-C3-C4 -63°; C5-N6-C7-O8 -8°; N6-C7-O9-H21 178° | 3.47 |
| 5 | H12-N1-C2-C3 173°; N1-C2-C3-C4 -65°; C5-N6-C7-O8 -5°; N6-C7-O9-H21 179° | 17.62 |

NCC1CCN(C(F)(F)F)CC1

| conformer | shape | relative energy (kJ/mol) |
| --- | --- | --- |
| 1 | H13-N1-C2-C3 69°; N1-C2-C3-C4 62°; C5-N6-C7-F8 55°; C2 on C3 equatorial; C7 on N6 equatorial | 0.00 |
| 2 | H13-N1-C2-C3 -56°; N1-C2-C3-C4 175°; C5-N6-C7-F8 56°; C2 on C3 equatorial; C7 on N6 equatorial | 1.45 |
| 3 | H13-N1-C2-C3 -60°; N1-C2-C3-C4 -62°; C5-N6-C7-F8 176°; C2 on C3 equatorial; C7 on N6 equatorial | 3.86 |
| 4 | H13-N1-C2-C3 71°; N1-C2-C3-C4 -175°; C5-N6-C7-F8 52°; C2 on C3 equatorial; C7 on N6 axial | 7.83 |
| 5 | H13-N1-C2-C3 -73°; N1-C2-C3-C4 62°; C5-N6-C7-F8 -52°; C2 on C3 equatorial; C7 on N6 axial | 7.98 |

NCC1CCN(C2CC2)CC1

| conformer | shape | relative energy (kJ/mol) |
| --- | --- | --- |
| 1 | H12-N1-C2-C3 68°; N1-C2-C3-C4 62°; C5-N6-C7-C8 152°; C2 on C3 equatorial; C7 on N6 equatorial | 0.00 |
| 2 | H12-N1-C2-C3 -56°; N1-C2-C3-C4 175°; C5-N6-C7-C8 153°; C2 on C3 equatorial; C7 on N6 equatorial | 0.03 |
| 3 | H12-N1-C2-C3 -59°; N1-C2-C3-C4 -62°; C5-N6-C7-C8 153°; C2 on C3 equatorial; C7 on N6 equatorial | 2.35 |
| 4 | H12-N1-C2-C3 169°; N1-C2-C3-C4 -62°; C5-N6-C7-C8 153°; C2 on C3 equatorial; C7 on N6 equatorial | 3.00 |
| 5 | H12-N1-C2-C3 72°; N1-C2-C3-C4 -62°; C5-N6-C7-C8 84°; C2 on C3 axial; C7 on N6 equatorial | 8.76 |

NCC1CCN(C=O)CC1

| conformer | shape | relative energy (kJ/mol) |
| --- | --- | --- |
| 1 | H11-N1-C2-C3 71°; N1-C2-C3-C4 -173°; C5-N6-C7-O8 2° | 0.00 |
| 2 | H11-N1-C2-C3 77°; N1-C2-C3-C4 -61°; C5-N6-C7-O8 -176° | 1.07 |
| 3 | H11-N1-C2-C3 63°; N1-C2-C3-C4 -62°; C5-N6-C7-O8 2° | 1.93 |
| 4 | H11-N1-C2-C3 -165°; N1-C2-C3-C4 -61°; C5-N6-C7-O8 -3° | 2.54 |
| 5 | H11-N1-C2-C3 60°; N1-C2-C3-C4 62°; C5-N6-C7-O8 3° | 4.23 |